Conformers (computed, gas phase, atoms numbered as in the SMILES, hydrogens last, ±0.4 kJ/mol)

Cc1cccc([C@@H](C)[C@@H]2[C@H](Cl)CC[C@H]2S(N)(=O)=O)c1NN

conformer: shape | relative energy (kJ/mol)
1: C5-C6-C7-C8 -30°; C6-C7-C9-C10 -68°; C13-C14-S15-N16 66°; C14-S15-N16-H39 -144°; C6-C19-N20-N21 -78°; hydrogen bond N21-H···O17 2.19 Å | 0.0
2: C5-C6-C7-C8 121°; C6-C7-C9-C10 173°; C13-C14-S15-N16 -179°; C14-S15-N16-H39 63°; C6-C19-N20-N21 120° | 3.6
3: C5-C6-C7-C8 -32°; C6-C7-C9-C10 -66°; C13-C14-S15-N16 -65°; C14-S15-N16-H39 -114°; C6-C19-N20-N21 121° | 8.6
4: C5-C6-C7-C8 -68°; C6-C7-C9-C10 -166°; C13-C14-S15-N16 -49°; C14-S15-N16-H39 111°; C6-C19-N20-N21 105°; hydrogen bond N21-H···O17 2.22 Å | 13.6
5: C5-C6-C7-C8 120°; C6-C7-C9-C10 171°; C13-C14-S15-N16 -70°; C14-S15-N16-H39 127°; C6-C19-N20-N21 -135°; hydrogen bond N21-H···O17 2.14 Å | 16.7

Cc1cccc([C@@H](C)[C@H]2[C@@H](Cl)CC[C@@H]2S(N)(=O)=O)c1NN

1: C5-C6-C7-C8 -80°; C6-C7-C9-C10 54°; C13-C14-S15-N16 66°; C14-S15-N16-H39 116°; C6-C19-N20-N21 113° | 0.0
2: C5-C6-C7-C8 -21°; C6-C7-C9-C10 178°; C13-C14-S15-N16 63°; C14-S15-N16-H39 -125°; C6-C19-N20-N21 113°; hydrogen bond N21-H···O18 2.23 Å | 2.0
3: C5-C6-C7-C8 117°; C6-C7-C9-C10 69°; C13-C14-S15-N16 -167°; C14-S15-N16-H39 -103°; C6-C19-N20-N21 115° | 6.5
4: C5-C6-C7-C8 110°; C6-C7-C9-C10 56°; C13-C14-S15-N16 -59°; C14-S15-N16-H39 -113°; C6-C19-N20-N21 102° | 13.4